**Computed conformers of O=C1[C@H]([SiH3])CC[C@@H]1c1ccncc1 (isolated molecules, atoms numbered as in the SMILES, hydrogens last, ±0.1 kcal/mol)**

conformer: shape, energy above the lowest (kcal/mol)
1: C6-C7-C8-C9 112°, 0.00
2: C6-C7-C8-C9 -1°, 0.09
3: C6-C7-C8-C9 -2°, 0.54
4: C6-C7-C8-C9 64°, 1.36